## Reaction thermochemistry, calculated (isolated molecules, 298.15 K, ±4 kJ/mol)

reaction: type | heat of reaction (kJ/mol)
O[SiH2]OCc1ccc(C(F)(F)F)cc1 + ClCl = O[SiH2]OCc1ccc(C(F)(F)F)c(Cl)c1 + Cl: chlorination of the aromatic ring | -110
O[SiH2]OCc1ccc(C(F)(F)F)cc1 + O[N+](=O)[O-] = O=[N+]([O-])c1cc(CO[SiH2]O)ccc1C(F)(F)F + O: nitration of the aromatic ring with nitric acid | -94
O[SiH2]OCc1ccc(C(F)(F)F)cc1 + ClCl = O[SiH2]OC(Cl)c1ccc(C(F)(F)F)cc1 + Cl: chlorination of a saturated carbon | -131
O[SiH2]OCc1ccc(C(F)(F)F)cc1 + ClCl = O[SiH2]OCc1ccc(C(F)(F)F)cc1Cl + Cl: chlorination of the aromatic ring | -122